**Conformers, computed (isolated molecules, atoms numbered as in the SMILES, hydrogens last, ±0.4 kJ/mol)**

**CC(=O)O/C(C)=C\C1CC1**

| conformer | shape | energy above the lowest (kJ/mol) |
| --- | --- | --- |
| 1 | C1-C2-O4-C5 179°; C2-O4-C5-C6 82°; C5-C7-C8-C9 142° | 0.0 |
| 2 | C1-C2-O4-C5 175°; C2-O4-C5-C6 118°; C5-C7-C8-C9 -51° | 0.1 |
| 3 | C1-C2-O4-C5 -179°; C2-O4-C5-C6 73°; C5-C7-C8-C9 41° | 3.2 |

**CC(=O)O/C(C)=C/Cc1ccccc1**

| conformer | shape | energy above the lowest (kJ/mol) |
| --- | --- | --- |
| 1 | C1-C2-O4-C5 178°; C2-O4-C5-C6 -80°; C5-C7-C8-C9 105°; C7-C8-C9-C10 144° | 0.0 |
| 2 | C1-C2-O4-C5 -178°; C2-O4-C5-C6 74°; C5-C7-C8-C9 115°; C7-C8-C9-C10 -49° | 3.0 |
| 3 | C1-C2-O4-C5 178°; C2-O4-C5-C6 -75°; C5-C7-C8-C9 -118°; C7-C8-C9-C10 80° | 3.9 |

**CC(=O)O/C(C)=C\Cc1ccccc1**

| conformer | shape | energy above the lowest (kJ/mol) |
| --- | --- | --- |
| 1 | C1-C2-O4-C5 -178°; C2-O4-C5-C6 78°; C5-C7-C8-C9 115°; C7-C8-C9-C10 -52° | 0.0 |
| 2 | C1-C2-O4-C5 -174°; C2-O4-C5-C6 -71°; C5-C7-C8-C9 -49°; C7-C8-C9-C10 139° | 2.6 |
| 3 | C1-C2-O4-C5 -178°; C2-O4-C5-C6 76°; C5-C7-C8-C9 -112°; C7-C8-C9-C10 62° | 3.6 |
| 4 | C1-C2-O4-C5 177°; C2-O4-C5-C6 -76°; C5-C7-C8-C9 109°; C7-C8-C9-C10 117° | 3.6 |

**CC(=O)O/C(C)=C/N**

| conformer | shape | energy above the lowest (kJ/mol) |
| --- | --- | --- |
| 1 | C1-C2-O4-C5 -177°; C2-O4-C5-C6 74°; C5-C7-N8-H16 -24° | 0.0 |
| 2 | C1-C2-O4-C5 177°; C2-O4-C5-C6 -71°; C5-C7-N8-H16 -15° | 1.1 |
| 3 | C1-C2-O4-C5 5°; C2-O4-C5-C6 94°; C5-C7-N8-H16 20° | 19.6 |